# Computed bonds broken and formed (gas phase, 298.15 K, bond dissociation enthalpies in kcal/mol, ±0.5 kcal/mol)

CCC(N)C(=O)NCN + Br (hydrogen bromide) -> CCC(N)C(=O)NCBr + N (ammonia)
Broken: C-N in CCC(N)C(=O)NCN 82.3, Br-H in Br (hydrogen bromide) 87.2
Formed: C-Br in CCC(N)C(=O)NCBr 64.6, N-H in N (ammonia) 107.2
ΔH = 169.5 - 171.8 = -2.3 kcal/mol